## Calculated conformers of C=C(C)[C@@H]1C[N@]1[SiH3] (isolated molecules, atoms numbered as in the SMILES, hydrogens last, ±0.1 kcal/mol)

conformer: shape | energy above the lowest (kcal/mol)
1: C1-C2-C4-C5 -28° | 0.00
2: C1-C2-C4-C5 141° | 1.53